Calculated torsional energies (gas phase, the rest relaxed at each angle, atoms numbered as in the SMILES, hydrogens last, machine-learned potential, ±0.4 kJ/mol)

COC[S@@](C)=O

{"c1_o2_c3_s4_angle_degrees": -150, "relative_energy_kj_per_mol": 7}
{"c1_o2_c3_s4_angle_degrees": -120, "relative_energy_kj_per_mol": 9}
{"c1_o2_c3_s4_angle_degrees": -90, "relative_energy_kj_per_mol": 13}
{"c1_o2_c3_s4_angle_degrees": -60, "relative_energy_kj_per_mol": 16}
{"c1_o2_c3_s4_angle_degrees": -30, "relative_energy_kj_per_mol": 29}
{"c1_o2_c3_s4_angle_degrees": 0, "relative_energy_kj_per_mol": 33}
{"c1_o2_c3_s4_angle_degrees": 30, "relative_energy_kj_per_mol": 18}
{"c1_o2_c3_s4_angle_degrees": 60, "relative_energy_kj_per_mol": 3}
{"c1_o2_c3_s4_angle_degrees": 90, "relative_energy_kj_per_mol": 0}
{"c1_o2_c3_s4_angle_degrees": 120, "relative_energy_kj_per_mol": 5}
{"c1_o2_c3_s4_angle_degrees": 150, "relative_energy_kj_per_mol": 5}
{"c1_o2_c3_s4_angle_degrees": 180, "relative_energy_kj_per_mol": 4}

N#CC[C@@H]1CS1

{"c2_c3_c4_c5_angle_degrees": -150, "relative_energy_kj_per_mol": 15}
{"c2_c3_c4_c5_angle_degrees": -120, "relative_energy_kj_per_mol": 9}
{"c2_c3_c4_c5_angle_degrees": -90, "relative_energy_kj_per_mol": 0}
{"c2_c3_c4_c5_angle_degrees": -60, "relative_energy_kj_per_mol": 4}
{"c2_c3_c4_c5_angle_degrees": -30, "relative_energy_kj_per_mol": 12}
{"c2_c3_c4_c5_angle_degrees": 0, "relative_energy_kj_per_mol": 8}
{"c2_c3_c4_c5_angle_degrees": 30, "relative_energy_kj_per_mol": 3}
{"c2_c3_c4_c5_angle_degrees": 60, "relative_energy_kj_per_mol": 10}
{"c2_c3_c4_c5_angle_degrees": 90, "relative_energy_kj_per_mol": 20}
{"c2_c3_c4_c5_angle_degrees": 120, "relative_energy_kj_per_mol": 12}
{"c2_c3_c4_c5_angle_degrees": 150, "relative_energy_kj_per_mol": 3}
{"c2_c3_c4_c5_angle_degrees": 180, "relative_energy_kj_per_mol": 6}

C#CCN=C=S

{"c2_c3_n4_c5_angle_degrees": -150, "relative_energy_kj_per_mol": 4}
{"c2_c3_n4_c5_angle_degrees": -120, "relative_energy_kj_per_mol": 3}
{"c2_c3_n4_c5_angle_degrees": -90, "relative_energy_kj_per_mol": 3}
{"c2_c3_n4_c5_angle_degrees": -60, "relative_energy_kj_per_mol": 1}
{"c2_c3_n4_c5_angle_degrees": -30, "relative_energy_kj_per_mol": 0}
{"c2_c3_n4_c5_angle_degrees": 0, "relative_energy_kj_per_mol": 0}
{"c2_c3_n4_c5_angle_degrees": 30, "relative_energy_kj_per_mol": 0}
{"c2_c3_n4_c5_angle_degrees": 60, "relative_energy_kj_per_mol": 1}
{"c2_c3_n4_c5_angle_degrees": 90, "relative_energy_kj_per_mol": 3}
{"c2_c3_n4_c5_angle_degrees": 120, "relative_energy_kj_per_mol": 3}
{"c2_c3_n4_c5_angle_degrees": 150, "relative_energy_kj_per_mol": 4}
{"c2_c3_n4_c5_angle_degrees": 180, "relative_energy_kj_per_mol": 4}

C=C(C)NC(C)=O

{"c2_n4_c5_c6_angle_degrees": -150, "relative_energy_kj_per_mol": 6}
{"c2_n4_c5_c6_angle_degrees": -120, "relative_energy_kj_per_mol": 26}
{"c2_n4_c5_c6_angle_degrees": -90, "relative_energy_kj_per_mol": 45}
{"c2_n4_c5_c6_angle_degrees": -60, "relative_energy_kj_per_mol": 27}
{"c2_n4_c5_c6_angle_degrees": -30, "relative_energy_kj_per_mol": 16}
{"c2_n4_c5_c6_angle_degrees": 0, "relative_energy_kj_per_mol": 14}
{"c2_n4_c5_c6_angle_degrees": 30, "relative_energy_kj_per_mol": 16}
{"c2_n4_c5_c6_angle_degrees": 60, "relative_energy_kj_per_mol": 27}
{"c2_n4_c5_c6_angle_degrees": 90, "relative_energy_kj_per_mol": 45}
{"c2_n4_c5_c6_angle_degrees": 120, "relative_energy_kj_per_mol": 26}
{"c2_n4_c5_c6_angle_degrees": 150, "relative_energy_kj_per_mol": 6}
{"c2_n4_c5_c6_angle_degrees": 180, "relative_energy_kj_per_mol": 0}